**Proton affinities, calculated (gas phase, 298.15 K, machine-learned potential, ±0.5 kcal/mol)**

C=CC(CC)OC(C)=O

| ion formed | atom | proton affinity (kcal/mol) |
| --- | --- | --- |
| C=CC(CC)OC(C)=[OH+] | O | 203.4 |
| C=CC(CC)[OH+]C(C)=O | O | 185.6 |

C=CC(CN)OC(C)=O

| ion formed | atom | proton affinity (kcal/mol) |
| --- | --- | --- |
| C=CC(C[NH3+])OC(C)=O | N | 225.8 |
| C=CC(CN)OC(C)=[OH+] | O | 206.1 |

C=CC(F)OC(=O)CF

| ion formed | atom | proton affinity (kcal/mol) |
| --- | --- | --- |
| C=CC(F)OC(=[OH+])CF | O | 190.4 |
| C=CC(F)[OH+]C(=O)CF | O | 173.2 |

C=CC(F)OC(C)=O

| ion formed | atom | proton affinity (kcal/mol) |
| --- | --- | --- |
| C=CC(F)OC(C)=[OH+] | O | 193.1 |

C=CC(OC(C)=O)SC

| ion formed | atom | proton affinity (kcal/mol) |
| --- | --- | --- |
| C=CC(OC(C)=O)[SH+]C | S | 202.2 |
| C=CC(OC(C)=[OH+])SC | O | 201.7 |

C=CC(OC)OC(C)=O

| ion formed | atom | proton affinity (kcal/mol) |
| --- | --- | --- |
| C=CC(OC)OC(C)=[OH+] | O | 206.0 |
| C=CC(OC(C)=O)[OH+]C | O | 200.8 |

C=CCOC(=O)CBr

| ion formed | atom | proton affinity (kcal/mol) |
| --- | --- | --- |
| C=CCOC(=[OH+])CBr | O | 198.2 |
| C=CC[OH+]C(=O)CBr | O | 180.2 |

C=CCOC(=O)CC#N

| ion formed | atom | proton affinity (kcal/mol) |
| --- | --- | --- |
| C=CCOC(=[OH+])CC#N | O | 190.6 |
| C=CCOC(=O)CC#[NH+] | N | 189.5 |
| C=CC[OH+]C(=O)CC#N | O | 173.5 |

C=CCOC(=O)CCC

| ion formed | atom | proton affinity (kcal/mol) |
| --- | --- | --- |
| C=CCOC(=[OH+])CCC | O | 201.7 |
| C=CC[OH+]C(=O)CCC | O | 184.7 |

C=CCOC(=O)CCN

| ion formed | atom | proton affinity (kcal/mol) |
| --- | --- | --- |
| C=CCOC(=O)CC[NH3+] | N | 226.5 |

C=CCOC(=O)CCO

| ion formed | atom | proton affinity (kcal/mol) |
| --- | --- | --- |
| C=CCOC(=[OH+])CCO | O | 209.6 |
| C=CC[OH+]C(=O)CCO | O | 194.3 |

C=CCOC(=O)CF

| ion formed | atom | proton affinity (kcal/mol) |
| --- | --- | --- |
| C=CCOC(=[OH+])CF | O | 196.3 |
| C=CC[OH+]C(=O)CF | O | 178.6 |